# Calculated conformers of Cc1ccc([C@@H]2C[C@H]2[C@H]2CO2)cc1 (gas phase, atoms numbered as in the SMILES, hydrogens last, ±0.004 eV)

conformer  shape                                 ΔE (eV)
1          C4-C5-C6-C7 126°; C7-C8-C9-C10 -47°   0.000
2          C4-C5-C6-C7 -56°; C7-C8-C9-C10 -169°  0.033
3          C4-C5-C6-C7 -29°; C7-C8-C9-C10 -167°  0.033
4          C4-C5-C6-C7 137°; C7-C8-C9-C10 62°    0.044